Isomers (calculated, isolated molecules, 298.15 K)

C7H11BO5 (±1 kJ/mol):

isomer: ΔH relative to the lowest isomer listed (kJ/mol)
- CC(=O)O[C@@H]1CC[C@@H](B(O)O)C1=O: 2
- CC(=O)O[C@@H]1CC[C@H](B(O)O)C1=O: 0

C8H10N4O3 (±3 kJ/mol):

- N[C@@H](c1nnon1)c1occc1CCO: 366
- CC(=O)N[C@@H]1CCc2nc([N+](=O)[O-])[nH]c21: 277
- COC(=O)O[C@@H]1Cc2ncnnc2[C@H]1N: 133
- CC(=O)Nc1n[nH]c(C=O)c1NC(C)=O: 0

C8H9ClOSi (±2 kJ/mol):

- O=C([SiH3])Cc1ccc(Cl)cc1: 51
- O=C(C[SiH3])c1ccc(Cl)cc1: 0

C15H27BO4S (±1.3 kJ/mol):

- COC(=O)C[C@@H](C)[C@@H]1CC[C@@H]2SCC[C@@H](B(O)O)C[C@H]2C1: 16
- COC(=O)C[C@@H](C)[C@@H]1CC[C@@H]2SCC[C@H](B(O)O)C[C@H]2C1: 12
- COC(=O)C[C@@H](C)[C@@H]1CC[C@H]2SCC[C@@H](B(O)O)C[C@@H]2C1: 0
- COC(=O)C[C@@H](C)[C@H]1CC[C@@H]2SCC[C@@H](B(O)O)C[C@H]2C1: 0

C4H4BrF3O2 (±0.8 kJ/mol):

- O[C@@H](Br)/C=C\OC(F)(F)F: 1
- O[C@@H](Br)/C=C/OC(F)(F)F: 0

C9H10F2 (±2 kJ/mol):

- FCCCc1ccc(F)cc1: 41
- C[C@@H](F)Cc1ccc(F)cc1: 24
- FC(F)CCc1ccccc1: 7
- Cc1ccc(CC(F)F)cc1: 0

C13H14F3N3O2 (±1.3 kJ/mol):

- C#C[C@@H]1C[C@@H](C)C[C@](C(=O)c2nn[nH]c2O)(C(F)(F)F)C1: 24
- C#C[C@@H]1C[C@H](C)C[C@@](C(=O)c2nn[nH]c2O)(C(F)(F)F)C1: 11
- C#C[C@@H]1C[C@@H](C)C[C@@](C(=O)c2nn[nH]c2O)(C(F)(F)F)C1: 6
- C#C[C@@H]1C[C@H](C)C[C@](C(=O)c2nn[nH]c2O)(C(F)(F)F)C1: 0

C6H9BrClF (±0.8 kJ/mol):

- F[C@@H]1CC[C@H](Cl)[C@H](Br)C1: 7
- F[C@@H]1CC[C@@H](Cl)[C@H](Br)C1: 6
- F[C@@H]1CC[C@@H](Cl)[C@@H](Br)C1: 1
- F[C@@H]1CC[C@H](Cl)[C@@H](Br)C1: 0